## Computed proton affinities (gas phase, 298.15 K, ±0.5 kcal/mol)

### C#CCC=C(C(N)=O)C1CC1

ion formed	atom	proton affinity (kcal/mol)
C#CCC=C(C(N)=[OH+])C1CC1	O	216.1

### C=C(B(O)O)C1CC1

ion formed	atom	proton affinity (kcal/mol)
C=C(B(O)[OH2+])C1CC1	O	187.4